A relaxed molecule: calculated positions (Å); atoms in no particular order

atom	x (Å)	y (Å)	z (Å)
H1	-1.224	-4.310	-0.050
H2	1.465	3.371	0.751
C3	0.369	3.407	0.696
C4	0.059	3.511	-1.707
C5	0.742	-0.880	0.162
H6	0.314	-2.493	-1.275
H7	-2.064	-3.895	1.482
H8	1.122	3.641	-1.948
H9	-0.207	0.979	-1.549
N10	-0.144	2.755	-0.487
S11	0.246	-3.294	1.509
H12	-1.175	-1.344	1.200
H13	-0.036	2.928	1.585
C14	0.099	1.395	-0.596
H15	0.052	4.448	0.691
C16	-0.146	-1.659	-0.765
H17	1.743	-1.291	0.241
C18	-1.160	-4.305	1.035
C19	0.618	0.585	0.340
C20	-0.316	-1.794	0.720
O21	1.400	-3.781	0.712
H22	-0.931	-1.146	-1.300
H23	0.969	0.987	1.282
H24	-0.396	4.494	-1.604
H25	-0.420	2.995	-2.536
H26	-0.976	-5.309	1.411

SMILES: CN(C)/C=C/[C@@H]1C[C@H]1[S@@](C)=O